## Isomers of C12H11F3OS, calculated (isolated molecules, 298.15 K, ±0.3 kcal/mol)

isomer                                    enthalpy above the lowest of these (kcal/mol)
O=C1[C@H](S)CC[C@@H]1c1ccc(C(F)(F)F)cc1   0.0
O=C1[C@@H](S)CC[C@@H]1c1ccc(C(F)(F)F)cc1  1.1